A relaxed molecule: calculated positions (nm); atoms in the order of the SMILES, hydrogens last

COC(=O)C[SiH2][S@@](C)=O

Bonds of each atom but hydrogen, with their lengths:
C1: O2 0.1432, H10 0.1086, H11 0.1086, H12 0.1084
O2: C1 0.1432, C3 0.1328
C3: O2 0.1328, O4 0.1211, C5 0.1501
O4: C3 0.1211
C5: C3 0.1501, Si6 0.1869, H13 0.1093, H14 0.1088
Si6: C5 0.1869, S7 0.2224, H15 0.1473, H16 0.1475
S7: Si6 0.2224, C8 0.1806, O9 0.1507
C8: S7 0.1806, H17 0.1086, H18 0.1089, H19 0.1088
O9: S7 0.1507

Angles: C1–O2–C3 114°, O2–C3–O4 124°, O2–C3–C5 113°, O4–C3–C5 123°, C3–C5–Si6 109°, C5–Si6–S7 104°, Si6–S7–C8 98°, Si6–S7–O9 103°, C8–S7–O9 108°

atom  x (nm)   y (nm)   z (nm)
C1    -0.2217  0.0699   0.1806
O2    -0.2013  0.0804   0.0392
C3    -0.0743  0.0945   0.0031
O4    0.0169   0.1124   0.0808
C5    -0.0553  0.0889   -0.1457
Si6   0.1065   0.0039   -0.1846
S7    0.0961   -0.1869  -0.0709
C8    0.2112   -0.1440  0.0615
O9    -0.0433  -0.1855  -0.0136
H10   -0.1702  -0.0182  0.2178
H11   -0.1845  0.1585   0.2312
H12   -0.3289  0.0602   0.1937
H13   -0.0506  0.1912   -0.1838
H14   -0.1391  0.0384   -0.1933
H15   0.2260   0.0815   -0.1472
H16   0.1126   -0.0320  -0.3275
H17   0.1787   -0.0528  0.1108
H18   0.3102   -0.1322  0.0176
H19   0.2109   -0.2281  0.1305